Calculated acidities (isolated molecules, 298.15 K, ±0.4 kcal/mol):

**COCC(=O)CO**

ion formed,atom,deprotonation enthalpy (kcal/mol)
CO[CH-]C(=O)CO,C,356.7
COCC(=O)[CH-]O,C,357.6
COCC(=O)C[O-],O,365.9

**CC(=O)N=CC(=O)O**

ion formed,atom,deprotonation enthalpy (kcal/mol)
CC(=O)N=CC(=O)[O-],O,326.9
[CH2-]C(=O)N=CC(=O)O,C,344.0